**Conformers (computed, gas phase, atoms numbered as in the SMILES, hydrogens last, ±0.1 kcal/mol)**

**CO/N=C\[C@@]1(C#Cc2cn[nH]n2)CC[C@H](F)NC1**

conformer,shape,ΔE (kcal/mol)
1,C1-O2-N3-C4 173°; N3-C4-C5-C6 -57°; C4 on C5 axial; C6 on C5 equatorial; F16 on C15 axial,0.00
2,C1-O2-N3-C4 -174°; N3-C4-C5-C6 58°; C4 on C5 axial; C6 on C5 equatorial; F16 on C15 axial,1.12
3,C1-O2-N3-C4 -180°; N3-C4-C5-C6 179°; C4 on C5 equatorial; C6 on C5 axial; F16 on C15 equatorial,4.09
4,C1-O2-N3-C4 -175°; N3-C4-C5-C6 57°; C4 on C5 equatorial; C6 on C5 axial; F16 on C15 equatorial,4.27
5,C1-O2-N3-C4 -178°; N3-C4-C5-C6 59°,5.18

**CC(C)CC#CC[N+](=O)[O-]**

conformer,shape,ΔE (kcal/mol)
1,C1-C2-C4-C5 -62°; C6-C7-N8-O9 90°,0.00
2,C1-C2-C4-C5 175°; C6-C7-N8-O9 90°,0.01
3,C1-C2-C4-C5 -61°; C6-C7-N8-O9 -85°,0.03
4,C1-C2-C4-C5 -62°; C6-C7-N8-O9 91°,0.03
5,C1-C2-C4-C5 61°; C6-C7-N8-O9 -89°,0.16

**COC(=O)CCc1ccncc1**

conformer,shape,ΔE (kcal/mol)
1,C1-O2-C3-O4 0°; O2-C3-C5-C6 154°; C3-C5-C6-C7 -70°; C5-C6-C7-C8 94°,0.00
2,C1-O2-C3-O4 1°; O2-C3-C5-C6 -151°; C3-C5-C6-C7 70°; C5-C6-C7-C8 -93°,0.02
3,C1-O2-C3-O4 0°; O2-C3-C5-C6 -179°; C3-C5-C6-C7 -180°; C5-C6-C7-C8 88°,0.59
4,C1-O2-C3-O4 1°; O2-C3-C5-C6 49°; C3-C5-C6-C7 59°; C5-C6-C7-C8 78°,1.11